# Bond lengths and angles, computed (gas phase, atoms numbered as in the SMILES, hydrogens last)

## CCCC(=O)Br

bond,length (Å)
C1-C2,1.521
C2-C3,1.520
C3-C4,1.500
C4=O5,1.180
C4-Br6,1.975

angle,value (degrees)
C1-C2-C3,111.1
C2-C3-C4,112.7
C3-C4-O5,128.2
C3-C4-Br6,111.8
O5-C4-Br6,120.1

## O=C(O)[C@@H](NCCl)[C@@H]1CO1

bond,length (Å)
O1=C2,1.199
C2-O3,1.336
C2-C4,1.527
C4-N5,1.442
N5-C6,1.404
C6-Cl7,1.845
C4-C8,1.509
C8-C9,1.462
C9-O10,1.435
O10-C8,1.436

angle,value (degrees)
O1-C2-O3,122.0
O1-C2-C4,122.6
O3-C2-C4,115.3
C2-C4-N5,108.7
C2-C4-C8,112.1
N5-C4-C8,110.5
C4-N5-C6,116.5
N5-C6-Cl7,114.7
C4-C8-C9,120.2
C4-C8-O10,114.3
C9-C8-O10,59.3
C8-C9-O10,59.4
C9-O10-C8,61.2